Electron affinities of radicals (computed, gas phase, 298.15 K, ±1.9 kJ/mol)

{"radical": "[CH2]C(=O)NC(C)CO", "anion": "[CH2-]C(=O)NC(C)CO", "electron_affinity_kj_per_mol": 194}
{"radical": "CC(=O)[N]C(C)CO", "anion": "CC(=O)[N-]C(C)CO", "electron_affinity_kj_per_mol": 296}
{"radical": "CC(=O)NC(C)C[O]", "anion": "CC(=O)NC(C)C[O-]", "electron_affinity_kj_per_mol": 244}